## Calculated reaction thermochemistry (gas phase, 298.15 K, ±0.03 eV)

reaction: heat of reaction (eV)
CCCC#CCC(=O)O + C ⇌ CC#CCC(=O)O + CCC: 0.131
CCCC#CCC(=O)O ⇌ CC#CCCC + O=C=O: -0.407
CCCC#CCC(=O)O + CO ⇌ CCCC#CCC(=O)OC + O: -0.216
CCCC#CCC(=O)O + CN ⇌ CCCC#CCC(=O)NC + O: -0.398
CCCC#CCC(=O)O + ClCl ⇌ CCCC#CC(Cl)C(=O)O + Cl: -0.966
CCCC#CCC(=O)O + [H][H] ⇌ CCCC=CCC(=O)O: -1.737
CCCC#CCC(=O)O + ClCl ⇌ CCC(Cl)C#CCC(=O)O + Cl: -1.207
CCCC#CCC(=O)O + C ⇌ CC + CCC#CCC(=O)O: 0.149
CCCC#CCC(=O)OC + ClCl ⇌ CCCC#CC(Cl)C(=O)OC + Cl: -1.000
CCCC#CCC(=O)OC + C ⇌ C#CCCC + CCC(=O)OC: 0.162
CCCC#CCC(=O)OC + ClCl ⇌ COC(=O)CC#CCCCCl + Cl: -1.296
CCCC#CCC(=O)OC + O ⇌ CCCC#CCC(=O)O + CO: 0.216
CCCC#CCC(=O)OC + [H][H] ⇌ CCCC=CCC(=O)OC: -1.730
CCCC#CCC(=O)OC + C ⇌ C#CCC(=O)OC + CCCC: 0.330
CCCC#CCC(C)=O + [H][H] ⇌ CCCC#CCC(C)O: -0.698
CCCC#CCC(C)=O + CN ⇌ CCCC#CCC(C)=NC + O: -0.021
CCCC#CCC(C)=O + C ⇌ CC + CCCC#CCC=O: 0.448
CCCC#CCC(C)=O + CO ⇌ CCCC#CCC(C)(O)OC: -0.442
CCCC#CCC(C)=O + C ⇌ CC#CCCC + CC(C)=O: 0.051
CCCC#CCC(C)=O + NO ⇌ CCCC#CCC(C)=NO + O: -0.475
CCCC#CCC(C)=O + C#N ⇌ CCCC#CCC(C)(O)C#N: -0.544
CCCC#CCC(C)=O + ClCl ⇌ CCC(Cl)C#CCC(C)=O + Cl: -1.208
CCCC#CCC(F)(F)F + ClCl ⇌ CCCC#CC(Cl)C(F)(F)F + Cl: -0.960
CCCC#CCC(F)(F)F + [H][H] ⇌ CCCC=CCC(F)(F)F: -1.753
CCCC#CCC(F)(F)F + C ⇌ CC + CCC#CCC(F)(F)F: 0.136
CCCC#CCC(F)(F)F + ClCl ⇌ CCC(Cl)C#CCC(F)(F)F + Cl: -1.183
CCCC#CCC1CC1 + C ⇌ CC#CCC1CC1 + CCC: 0.133
CCCC#CCC1CC1 + ClCl ⇌ ClCCCC#CCC1CC1 + Cl: -1.262
CCCC#CCC1CC1 + [H][H] ⇌ CCCC#CCC(C)C: -1.652
CCCC#CCC1CC1 + [H][H] ⇌ CCCC#CCCCC: -1.565
CCCC#CCC1CC1 + ClCl ⇌ CC(Cl)CC#CCC1CC1 + Cl: -1.359
CCCC#CCC1CC1 + C ⇌ CC + CCC#CCC1CC1: 0.147
CCCC#CCC1CC1 + [H][H] ⇌ CCCC=CCC1CC1: -1.644
CCCC#CCCN + C ⇌ CC#CCCN + CCC: 0.115
CCCC#CCCN + C ⇌ CC + CCC#CCCN: 0.132
CCCC#CCCN + ClCl ⇌ CCC(Cl)C#CCCN + Cl: -1.223
CCCC#CCCN + [H][H] ⇌ CCCC=CCCN: -1.650
CCCC#CCCN + ClCl ⇌ CCCC#CC(Cl)CN + Cl: -1.252
CCCC#CCCc1ccccc1 + O[N+](=O)[O-] ⇌ CCCC#CCCc1ccc([N+](=O)[O-])cc1 + O: -1.368
CCCC#CCCc1ccccc1 + C ⇌ C#CCCC + CCCc1ccccc1: 0.318
CCCC#CCCc1ccccc1 + ClCl ⇌ CCCC#CCC(Cl)c1ccccc1 + Cl: -1.270
CCCC#CCCc1ccccc1 + ClCl ⇌ CCCC#CCCc1cccc(Cl)c1 + Cl: -1.326
CCCC#CCCc1ccccc1 + C ⇌ CC + CCC#CCCc1ccccc1: 0.164
CCCC#CCCc1ccccc1 + O[N+](=O)[O-] ⇌ CCCC#CCCc1cccc([N+](=O)[O-])c1 + O: -1.340
CCCC#CCCc1ccccc1 + ClCl ⇌ CCCC#CCCc1ccccc1Cl + Cl: -1.316
CCCC#CCCc1ccccc1 + [H][H] ⇌ CCCC=CCCc1ccccc1: -1.656
CCCC#CC[N+](=O)[O-] + [H][H] ⇌ CCCC=CC[N+](=O)[O-]: -1.840
CCCC#CC[N+](=O)[O-] + C ⇌ CC + CCC#CC[N+](=O)[O-]: 0.137
CCCC#CC[N+](=O)[O-] + ClCl ⇌ O=[N+]([O-])CC#CCCCCl + Cl: -1.301
CCCC#CC[N+](=O)[O-] + 3 [H][H] ⇌ CCCC#CCN + 2 O: -4.610
CCCC#CC[N+](=O)[O-] + ClCl ⇌ CCCC#CC(Cl)[N+](=O)[O-] + Cl: -0.985
CCCC#CC[N+](=O)[O-] + C ⇌ CC#CCCC + C[N+](=O)[O-]: -0.026
CN(C)CC#CCC(C)(C)C + ClCl ⇌ CN(C)CC#CC(Cl)C(C)(C)C + Cl: -1.190
CN(C)CC#CCC(C)(C)C + [H][H] ⇌ CN(C)CC=CCC(C)(C)C: -1.667
CN(C)CC#CCC(C)(C)C + ClCl ⇌ CN(C)C(Cl)C#CCC(C)(C)C + Cl: -1.433
CN(C)CC#CCC(C)(C)C + C ⇌ CC + CC(C)CC#CCN(C)C: 0.245
CN(C)CC#CCC(F)(F)F + C ⇌ C#CCC(F)(F)F + CCN(C)C: 0.291
CN(C)CC#CCC(F)(F)F + [H][H] ⇌ CN(C)CC=CCC(F)(F)F: -1.807
CN(C)CC#CCC(F)(F)F + C ⇌ CC#CCC(F)(F)F + CN(C)C: 0.110
CN(C)CC#CCC(F)(F)F + ClCl ⇌ CN(C)CC#CC(Cl)C(F)(F)F + Cl: -0.954
CN(C)CC#CCC(F)(F)F + ClCl ⇌ CN(CCl)CC#CCC(F)(F)F + Cl: -1.445
CN(C)CC#CCC(N)=O + [H][H] ⇌ CN(C)CC=CCC(N)=O: -1.787
CN(C)CC#CCC(N)=O + C ⇌ CC#CCC(N)=O + CN(C)C: 0.117
CN(C)CC#CCC(N)=O + ClCl ⇌ CN(C)CC#CC(Cl)C(N)=O + Cl: -1.005
CN(C)CC#CCC(N)=O + ClCl ⇌ CN(C)C(Cl)C#CCC(N)=O + Cl: -1.446
CN(C)CC#CCC(N)=O + O ⇌ CN(C)CC#CCC(=O)O + N: 0.150
CN(C)CC#CCC(N)=O + C ⇌ CC#CCN(C)C + CC(N)=O: 0.123
CN(C)CC#CCC1CC1 + ClCl ⇌ CN(C)CC#CC(Cl)C1CC1 + Cl: -1.221
CN(C)CC#CCC1CC1 + ClCl ⇌ CN(C)CC#CCC1(Cl)CC1 + Cl: -1.298
CN(C)CC#CCC1CC1 + [H][H] ⇌ CCCCC#CCN(C)C: -1.568
CN(C)CC#CCC1CC1 + [H][H] ⇌ CC(C)CC#CCN(C)C: -1.654
CN(C)CC#CCC1CC1 + C ⇌ C#CCN(C)C + CCC1CC1: 0.302
CN(C)CC#CCC1CC1 + C ⇌ CC#CCC1CC1 + CN(C)C: 0.139
CN(C)CC#CCC1CC1 + [H][H] ⇌ CN(C)CC=CCC1CC1: -1.695